Geometry, computed (gas phase, Å, at the energy minimum):

25
C12H9N3O
C 3.92 -0.08 2.60
H -0.36 -1.98 -1.19
N 3.84 -2.10 1.56
H -6.03 2.76 -2.73
O -5.67 1.89 -2.90
H 5.84 -0.59 3.64
C 2.00 -0.65 1.04
N -4.51 1.88 -2.13
C -2.02 -0.73 -1.71
C -3.90 0.76 -2.25
C -0.84 -1.03 -1.06
C -2.65 0.50 -1.54
C 3.22 -0.93 1.72
H 3.65 0.91 2.91
C -2.07 1.45 -0.69
H 5.56 -2.77 2.38
C -0.25 -0.08 -0.21
H -2.55 2.40 -0.55
H -2.47 -1.47 -2.37
C 0.96 -0.38 0.47
N 4.93 -2.00 2.33
H -4.31 -0.01 -2.89
C -0.88 1.16 -0.03
H -0.43 1.89 0.62
C 5.02 -0.81 2.98

Structure: O/N=C/c1ccc(C#Cc2cc[nH]n2)cc1

18
C7H5F3N2O
C -0.61 1.37 0.08
F -0.85 -2.74 -2.14
H 2.56 -0.04 1.41
O 3.14 0.56 1.92
C -1.65 -1.90 -1.49
F -2.39 -2.64 -0.64
C -1.36 0.45 -0.63
C 0.61 0.97 0.64
H -0.94 2.39 0.19
C 0.34 -1.17 -0.17
N 2.55 1.79 1.97
C 1.41 1.94 1.38
F -2.49 -1.36 -2.38
C -0.87 -0.85 -0.76
N 1.07 -0.29 0.51
H -2.30 0.73 -1.08
H 1.01 2.94 1.47
H 0.75 -2.17 -0.26

Structure: O/N=C\c1ccc(C(F)(F)F)cn1

17
C6H6F2N2O
C -0.72 0.06 0.52
N -1.67 2.15 0.01
F 3.18 -0.01 -0.97
C 2.31 -1.04 -1.17
H 1.00 -2.73 0.88
H -1.23 -1.56 1.90
N 0.31 0.20 -0.37
C -0.57 -1.16 1.15
H 0.44 1.01 -0.96
C 1.11 -0.90 -0.32
F 1.98 -0.99 -2.49
O -2.73 3.00 0.33
C 0.59 -1.77 0.62
H -2.53 0.90 1.40
C -1.73 1.07 0.69
H -2.57 3.76 -0.24
H 2.83 -1.98 -0.98

Structure: O/N=C/c1ccc(C(F)F)[nH]1

17
C6H6F2N2O
H 0.44 0.84 2.69
C -1.41 -2.13 -0.46
F -0.53 -2.85 -1.22
C -0.62 -0.80 1.61
N 1.68 2.43 -0.96
C -0.72 -1.04 0.25
H 0.08 0.03 -1.40
H 1.67 2.54 1.01
H -1.06 -1.40 2.38
C 0.16 0.37 1.77
H -1.91 -2.81 0.22
H 1.54 2.10 -2.79
O 1.20 1.64 -2.03
F -2.33 -1.63 -1.34
N -0.03 -0.07 -0.41
C 1.31 1.96 0.18
C 0.51 0.80 0.50

Structure: O/N=C\c1ccc(C(F)F)[nH]1

32
C12H15N3O2
H -4.37 0.10 1.97
C 3.93 0.74 -2.28
H 3.30 1.58 -2.50
C -3.51 -0.10 2.59
H 4.37 -1.25 -3.18
C -0.90 -0.12 -1.60
C -0.88 -0.24 -0.09
C -2.19 -0.23 1.97
H 1.07 -0.79 2.63
O -4.99 -0.04 4.22
C 3.33 -0.35 -1.44
C 1.63 -0.58 0.11
N 1.97 -0.17 -1.05
H 0.48 1.31 -1.79
H -2.99 0.05 0.01
H 2.70 -0.60 -3.53
C 3.58 -0.57 -2.91
H 3.98 -0.86 -0.73
N -0.46 1.16 -2.14
H -0.23 -0.87 -2.04
H -1.91 -0.31 -1.96
H 2.37 -1.04 0.78
H -1.10 -0.57 3.79
C -1.03 -0.48 2.71
C -2.10 -0.13 0.58
H -1.62 2.64 -2.25
N -3.65 -0.21 3.86
C 0.18 -0.60 2.06
H 4.97 0.97 -2.12
C 0.28 -0.46 0.66
H -4.97 -0.16 5.17
O -1.24 2.19 -1.50

Structure: O/N=C/c1ccc(/C=N/C2CC2)c(CNO)c1

21
C8H8N2O2S
H 2.69 -2.27 4.23
N 1.79 -1.44 2.82
O 2.24 -2.61 3.45
H 1.73 0.51 2.96
S 1.24 1.56 2.28
C -0.72 0.82 -1.11
C 1.16 -1.73 1.75
H -2.87 1.73 -4.64
H 1.06 -2.78 1.48
C 0.53 0.63 0.97
H -0.06 -2.41 -0.39
O -2.48 2.22 -3.91
C -0.11 1.39 -0.01
C 0.55 -0.77 0.84
H -1.36 2.76 -1.93
C -0.70 -0.58 -1.25
N -1.93 1.20 -3.13
C -1.37 1.69 -2.09
C -0.08 -1.34 -0.29
H -0.12 2.47 0.10
H -1.18 -1.04 -2.11

Structure: O/N=C/c1ccc(/C=N/O)c(S)c1